Reaction enthalpies from bond strengths (computed, gas phase, 298.15 K, bond dissociation enthalpies in kJ/mol, ±2 kJ/mol):

O=Cc1cnccc1O + O → O=C(O)c1cnccc1O + [H][H]
Broken: C-H in O=Cc1cnccc1O 391, O-H in O 496
Formed: C-O in O=C(O)c1cnccc1O 467, H-H in [H][H] 435
ΔH = 887 - 902 = -15 kJ/mol

CSCOCS(C)(=O)=O + ClCl → CSC(Cl)OCS(C)(=O)=O + Cl
Broken: C-H in CSCOCS(C)(=O)=O 398, Cl-Cl in ClCl 242
Formed: C-Cl in CSC(Cl)OCS(C)(=O)=O 326, H-Cl in Cl 431
ΔH = 640 - 757 = -117 kJ/mol

CC(=O)C=CCl + O → CC(=O)O + C=CCl
Broken: C-C in CC(=O)C=CCl 402, O-H in O 496
Formed: C-O in CC(=O)O 457, C-H in C=CCl 469
ΔH = 898 - 926 = -28 kJ/mol

C#Cc1cccc2cc(C)[nH]c12 + Cl → Cc1cc2cccc(Cl)c2[nH]1 + C#C
Broken: C-C in C#Cc1cccc2cc(C)[nH]c12 596, Cl-H in Cl 431
Formed: C-Cl in Cc1cc2cccc(Cl)c2[nH]1 414, C-H in C#C 557
ΔH = 1027 - 971 = 56 kJ/mol